# Calculated isomers (isolated molecules, 298.15 K)

## C7H11NOS (±0.02 eV)

isomer	ΔH relative to the lowest isomer listed (eV)
COC1(S[C@@H](C)C#N)CC1	0.841
C#CCNC(=O)[C@@H](S)CC	0.551
C=CS[C@@H](C=C)NC(C)=O	0.000

## C14H24O (±0.011 eV)

isomer	ΔH relative to the lowest isomer listed (eV)
C1CC[C@@H]2CCCO[C@@H]2[C@@H]2CCC[C@@H]2C1	0.346
C1CC[C@@H]2CCCO[C@H]2[C@@H]2CCC[C@@H]2C1	0.132
C1CC[C@@H]2CCCO[C@H]2[C@@H]2CCC[C@H]2C1	0.074
C1CC[C@@H]2CCCO[C@@H]2[C@H]2CCC[C@@H]2C1	0.000

## C4H5F3O3 (±0.009 eV)

isomer	ΔH relative to the lowest isomer listed (eV)
OOC/C=C\OC(F)(F)F	0.027
OOC/C=C/OC(F)(F)F	0.000

## C10H8F3N3O2 (±0.012 eV)

isomer	ΔH relative to the lowest isomer listed (eV)
N#C[C@@]1(CC(F)(F)F)C[C@@H](O)c2nnccc2O1	0.077
N#C[C@@]1(CC(F)(F)F)C[C@H](O)c2nnccc2O1	0.000

## C4H11PS2 (±0.014 eV)

isomer	ΔH relative to the lowest isomer listed (eV)
CP(C)CSCS	0.223
CSSCP(C)C	0.000

## C15H24ClN3O (±0.013 eV)

isomer	ΔH relative to the lowest isomer listed (eV)
CCNc1ccccc1CO[C@@]1(Cl)CCC[C@H](NN)C1	0.169
CCNc1ccccc1CO[C@@]1(Cl)CCC[C@@H](NN)C1	0.000

## C6H11BBrNO5 (±0.01 eV)

isomer	ΔH relative to the lowest isomer listed (eV)
O=C([C@@H](Br)CO)N(B(O)O)[C@H]1CCO1	0.050
O=C([C@@H](Br)CO)N(B(O)O)[C@@H]1CCO1	0.000

## C5H6N4O3S (±0.01 eV)

isomer	ΔH relative to the lowest isomer listed (eV)
O=C(C/C=N/O)N(O)c1ncns1	0.035
O=C(C/C=N\O)N(O)c1ncns1	0.000